# Enthalpies of homolysis, calculated (isolated molecules, 298.15 K, ±2 kJ/mol)

## OCC=CCCl

bond: radicals formed; enthalpy of homolysis (kJ/mol)
C-O: [OH] (hydroxyl radical) + [CH2]C=CCCl; 330
C-C: [CH2]O + [CH]=CCCl; 412
C-C: [CH]=CCO + [CH2]Cl; 416
C-Cl: [CH2]C=CCO + [Cl] (chlorine atom); 291
O-H: [O]CC=CCCl + [H] (hydrogen atom); 443
C-H: O[CH]C=CCCl + [H] (hydrogen atom); 332
C-H: OC[C]=CCCl + [H] (hydrogen atom); 460
C-H: OCC=[C]CCl + [H] (hydrogen atom); 455
C-H: OCC=C[CH]Cl + [H] (hydrogen atom); 352

## N#Cc1ccc(CPc2ccc(N)cc2)cc1

C-C: [C]#N + Nc1ccc(PCc2cc[c]cc2)cc1; 565
C-C: N#Cc1cc[c]cc1 + [CH2]Pc1ccc(N)cc1; 427
C-P: [CH2]c1ccc(C#N)cc1 + Nc1ccc([PH])cc1; 240
C-P: N#Cc1ccc(C[PH])cc1 + Nc1cc[c]cc1; 373
C-N: N#Cc1ccc(CPc2cc[c]cc2)cc1 + [NH2] (amino radical); 440
C-H: N#Cc1[c]cc(CPc2ccc(N)cc2)cc1 + [H] (hydrogen atom); 479
C-H: N#Cc1c[c]c(CPc2ccc(N)cc2)cc1 + [H] (hydrogen atom); 476
C-H: N#Cc1ccc([CH]Pc2ccc(N)cc2)cc1 + [H] (hydrogen atom); 366
P-H: N#Cc1ccc(C[P]c2ccc(N)cc2)cc1 + [H] (hydrogen atom); 333
C-H: N#Cc1ccc(CPc2[c]cc(N)cc2)cc1 + [H] (hydrogen atom); 469
C-H: N#Cc1ccc(CPc2c[c]c(N)cc2)cc1 + [H] (hydrogen atom); 474
N-H: N#Cc1ccc(CPc2ccc([NH])cc2)cc1 + [H] (hydrogen atom); 384

## CS(=O)C1C=CCC1

C-S: [CH3] (methyl radical) + O=[S]C1C=CCC1; 228
C-S: C[S]=O + [CH]1C=CCC1; 167
C-H: [CH2]S(=O)C1C=CCC1 + [H] (hydrogen atom); 420
C-H: CS(=O)[C]1C=CCC1 + [H] (hydrogen atom); 357
C-H: CS(=O)C1[C]=CCC1 + [H] (hydrogen atom); 479
C-H: CS(=O)C1C=[C]CC1 + [H] (hydrogen atom); 477
C-H: CS(=O)C1C=C[CH]C1 + [H] (hydrogen atom); 352
C-H: CS(=O)C1[CH]CC=C1 + [H] (hydrogen atom); 401

## C=C(C=CBr)C(=O)O

C-C: C=[C]C(=O)O + [CH]=CBr; 480
C-Br: [CH]=CC(=C)C(=O)O + [Br] (bromine atom); 338
C-C: C=[C]C=CBr + O=[C]O; 384
C-O: C=C([C]=O)C=CBr + [OH] (hydroxyl radical); 453
C-H: [CH]=C(C=CBr)C(=O)O + [H] (hydrogen atom); 468
C-H: C=C([C]=CBr)C(=O)O + [H] (hydrogen atom); 428
C-H: C=C(C=[C]Br)C(=O)O + [H] (hydrogen atom); 459
O-H: C=C(C=CBr)C([O])=O + [H] (hydrogen atom); 459

## Cc1nc(C(=O)O)cs1

C-C: [CH3] (methyl radical) + O=C(O)c1cs[c]n1; 446
C-C: Cc1n[c]cs1 + O=[C]O; 453
C-O: Cc1nc([C]=O)cs1 + [OH] (hydroxyl radical); 463
C-H: [CH2]c1nc(C(=O)O)cs1 + [H] (hydrogen atom); 375
O-H: Cc1nc(C([O])=O)cs1 + [H] (hydrogen atom); 465
C-H: Cc1nc(C(=O)O)[c]s1 + [H] (hydrogen atom); 505

## CCCC(C(C)=O)C(=O)NCOC

C-C: [CH3] (methyl radical) + [CH2]CC(C(C)=O)C(=O)NCOC; 374
C-C: [CH2]C (ethyl radical) + [CH2]C(C(C)=O)C(=O)NCOC; 373
C-C: [CH2]CC + COCNC(=O)[CH]C(C)=O; 334
C-C: CCC[CH]C(=O)NCOC + C[C]=O (acetyl radical); 324
C-C: CCCC([C]=O)C(=O)NCOC + [CH3] (methyl radical); 361
C-C: CCC[CH]C(C)=O + COCN[C]=O; 332
C-N: CCCC([C]=O)C(C)=O + COC[NH]; 413
C-N: CCCC(C(C)=O)C([NH])=O + [CH2]OC; 411
C-O: [CH2]NC(=O)C(CCC)C(C)=O + C[O] (methoxy radical); 343
C-O: CCCC(C(C)=O)C(=O)NC[O] + [CH3] (methyl radical); 353
C-H: [CH2]CCC(C(C)=O)C(=O)NCOC + [H] (hydrogen atom); 425
C-H: C[CH]CC(C(C)=O)C(=O)NCOC + [H] (hydrogen atom); 412
C-H: CC[CH]C(C(C)=O)C(=O)NCOC + [H] (hydrogen atom); 412
C-H: CCC[C](C(C)=O)C(=O)NCOC + [H] (hydrogen atom); 369
C-H: [CH2]C(=O)C(CCC)C(=O)NCOC + [H] (hydrogen atom); 402
N-H: CCCC(C(C)=O)C(=O)[N]COC + [H] (hydrogen atom); 468
C-H: CCCC(C(C)=O)C(=O)N[CH]OC + [H] (hydrogen atom); 395
C-H: [CH2]OCNC(=O)C(CCC)C(C)=O + [H] (hydrogen atom); 409

## CN=CCC#N

C-N: [CH3] (methyl radical) + [N]=CCC#N; 321
C-C: [CH]=NC + [CH2]C#N; 342
C-C: [CH2]C=NC + [C]#N; 452
C-H: [CH2]N=CCC#N + [H] (hydrogen atom); 373
C-H: CN=[C]CC#N + [H] (hydrogen atom); 413
C-H: CN=C[CH]C#N + [H] (hydrogen atom); 353

## CC(CCO)OC(=O)CCO

C-C: [CH3] (methyl radical) + O=C(CCO)O[CH]CCO; 377
C-C: C[CH]OC(=O)CCO + [CH2]CO; 372
C-C: [CH2]C(C)OC(=O)CCO + [CH2]O; 364
C-O: [CH2]CC(C)OC(=O)CCO + [OH] (hydroxyl radical); 392
C-O: C[CH]CCO + [O]C(=O)CCO; 385
C-O: CC([O])CCO + O=[C]CCO; 420
C-C: CC(CCO)O[C]=O + [CH2]CO; 390
C-C: [CH2]C(=O)OC(C)CCO + [CH2]O; 343
C-O: [CH2]CC(=O)OC(C)CCO + [OH] (hydroxyl radical); 389
C-H: [CH2]C(CCO)OC(=O)CCO + [H] (hydrogen atom); 429
C-H: C[C](CCO)OC(=O)CCO + [H] (hydrogen atom); 413
C-H: CC([CH]CO)OC(=O)CCO + [H] (hydrogen atom); 416
C-H: CC(C[CH]O)OC(=O)CCO + [H] (hydrogen atom); 396
O-H: CC(CC[O])OC(=O)CCO + [H] (hydrogen atom); 440
C-H: CC(CCO)OC(=O)[CH]CO + [H] (hydrogen atom); 403
C-H: CC(CCO)OC(=O)C[CH]O + [H] (hydrogen atom); 398
O-H: CC(CCO)OC(=O)CC[O] + [H] (hydrogen atom); 450